# Conformers (calculated, isolated molecules, atoms numbered as in the SMILES, hydrogens last, ±0.1 kcal/mol)

## OB(O)[C@@]12C[C@H]1C[C@H](C(F)(F)F)CN2

{"conformer": "1", "shape": "H15-O1-B2-O3 179°; O1-B2-O3-H16 2°; O1-B2-C4-C5 -27°; C7-C8-C9-F10 55°", "delta_e_kcal_per_mol": 0.00}
{"conformer": "2", "shape": "H15-O1-B2-O3 0°; O1-B2-O3-H16 2°; O1-B2-C4-C5 -25°; C7-C8-C9-F10 175°", "delta_e_kcal_per_mol": 1.67}
{"conformer": "3", "shape": "H15-O1-B2-O3 -2°; O1-B2-O3-H16 1°; O1-B2-C4-C5 -34°; C7-C8-C9-F10 174°", "delta_e_kcal_per_mol": 4.54}

## C[C@@H]1C[N@@]1CC#N

{"conformer": "1", "shape": "C3-N4-C5-C6 35°", "delta_e_kcal_per_mol": 0.00}
{"conformer": "2", "shape": "C3-N4-C5-C6 151°", "delta_e_kcal_per_mol": 0.87}
{"conformer": "3", "shape": "C3-N4-C5-C6 -84°", "delta_e_kcal_per_mol": 1.05}

15
C[C@@H]1C[N@@]1CC#N conformer 1, 0.00 kcal/mol
C 1.3160 0.0232 1.6685
C 0.2882 -0.2850 0.6215
C 0.6645 -0.8072 -0.7149
N 0.2663 0.5916 -0.5464
C -1.0250 0.9872 -1.0820
C -2.0882 -0.0327 -0.9915
N -2.8866 -0.8640 -0.8961
H 0.9635 0.8033 2.3421
H 1.5358 -0.8650 2.2599
H 2.2352 0.3668 1.1985
H -0.6792 -0.6178 0.9840
H 1.7075 -0.9505 -0.9586
H -0.0331 -1.4774 -1.2017
H -0.9005 1.2515 -2.1313
H -1.3644 1.8761 -0.5520

15
C[C@@H]1C[N@@]1CC#N conformer 2, 0.87 kcal/mol
C 0.8581 -1.5525 0.9897
C 0.3688 -0.6794 -0.1252
C 1.2226 0.3706 -0.7302
N 0.1456 0.7297 0.1974
C -1.0115 1.3172 -0.4552
C -2.2282 1.0129 0.3072
N -3.1900 0.7529 0.8924
H 1.5693 -1.0045 1.6043
H 0.0297 -1.8674 1.6224
H 1.3491 -2.4413 0.5945
H -0.3661 -1.1234 -0.7900
H 2.2211 0.5307 -0.3500
H 1.0765 0.6066 -1.7772
H -0.8878 2.3985 -0.5011
H -1.1572 0.9494 -1.4792

15
C[C@@H]1C[N@@]1CC#N conformer 3, 1.05 kcal/mol
C 1.5625 -1.5505 0.2369
C 0.2305 -0.9025 0.0072
C -0.0407 -0.0806 -1.1958
N 0.1863 0.5564 0.1050
C -1.0238 1.0729 0.7214
C -1.3262 2.4136 0.2063
N -1.5819 3.4600 -0.2115
H 2.3492 -0.9553 -0.2220
H 1.7748 -1.6345 1.3017
H 1.5816 -2.5497 -0.1972
H -0.6284 -1.4228 0.4202
H 0.7437 0.0768 -1.9213
H -1.0509 -0.0609 -1.5864
H -1.9004 0.4386 0.5368
H -0.8764 1.1385 1.7988

## C#CNS(=O)(=O)[C@@H]1CN[C@@H]2NCCC[C@@H]2C1

{"conformer": "1", "shape": "C2-N3-S4-O5 176°; N3-S4-C7-C8 -177°", "delta_e_kcal_per_mol": 0.00}
{"conformer": "2", "shape": "C2-N3-S4-O5 33°; N3-S4-C7-C8 -64°", "delta_e_kcal_per_mol": 0.30}
{"conformer": "3", "shape": "C2-N3-S4-O5 -153°; N3-S4-C7-C8 -62°", "delta_e_kcal_per_mol": 0.32}
{"conformer": "4", "shape": "C2-N3-S4-O5 -153°; N3-S4-C7-C8 63°", "delta_e_kcal_per_mol": 0.42}
{"conformer": "5", "shape": "C2-N3-S4-O5 -154°; N3-S4-C7-C8 68°", "delta_e_kcal_per_mol": 0.85}

## C#CNS(=O)(=O)[C@@H]1CN[C@@H]2NCCC[C@H]2C1

{"conformer": "1", "shape": "C2-N3-S4-O5 175°; N3-S4-C7-C8 -179°", "delta_e_kcal_per_mol": 0.00}
{"conformer": "2", "shape": "C2-N3-S4-O5 24°; N3-S4-C7-C8 71°", "delta_e_kcal_per_mol": 0.27}
{"conformer": "3", "shape": "C2-N3-S4-O5 35°; N3-S4-C7-C8 -66°", "delta_e_kcal_per_mol": 0.50}
{"conformer": "4", "shape": "C2-N3-S4-O5 37°; N3-S4-C7-C8 -69°", "delta_e_kcal_per_mol": 0.55}
{"conformer": "5", "shape": "C2-N3-S4-O5 -153°; N3-S4-C7-C8 -65°", "delta_e_kcal_per_mol": 0.69}

## CN(C)C[C@@H](O)[C@@H](O)c1ccc(C#N)cc1

{"conformer": "1", "shape": "C1-N2-C4-C5 78°; N2-C4-C5-O6 46°; C4-C5-O6-H26 -28°; C4-C5-C7-O8 -64°; C5-C7-O8-H28 -46°; hydrogen bond O6-H···N2 2.05 Å; hydrogen bond O8-H···O6 2.19 Å", "delta_e_kcal_per_mol": 0.00}
{"conformer": "2", "shape": "C1-N2-C4-C5 90°; N2-C4-C5-O6 -69°; C4-C5-O6-H26 96°; C4-C5-C7-O8 -70°; C5-C7-O8-H28 49°; hydrogen bond O6-H···O8 2.17 Å; hydrogen bond O8-H···N2 1.88 Å", "delta_e_kcal_per_mol": 1.15}
{"conformer": "3", "shape": "C1-N2-C4-C5 -77°; N2-C4-C5-O6 178°; C4-C5-O6-H26 -177°; C4-C5-C7-O8 66°; C5-C7-O8-H28 -45°; hydrogen bond O8-H···N2 1.87 Å", "delta_e_kcal_per_mol": 1.17}
{"conformer": "4", "shape": "C1-N2-C4-C5 76°; N2-C4-C5-O6 50°; C4-C5-O6-H26 -32°; C4-C5-C7-O8 -175°; C5-C7-O8-H28 38°; hydrogen bond O6-H···N2 2.12 Å; hydrogen bond O8-H···O6 2.14 Å", "delta_e_kcal_per_mol": 2.54}

## CN(C)C[C@@H](O)[C@H](O)c1ccc(C#N)cc1

{"conformer": "1", "shape": "C1-N2-C4-C5 75°; N2-C4-C5-O6 46°; C4-C5-O6-H26 -28°; C4-C5-C7-O8 -174°; C5-C7-O8-H28 45°; hydrogen bond O6-H···N2 2.07 Å; hydrogen bond O8-H···O6 2.16 Å", "delta_e_kcal_per_mol": 0.00}
{"conformer": "2", "shape": "C1-N2-C4-C5 90°; N2-C4-C5-O6 -68°; C4-C5-O6-H26 97°; C4-C5-C7-O8 -72°; C5-C7-O8-H28 51°; hydrogen bond O6-H···O8 2.18 Å; hydrogen bond O8-H···N2 1.88 Å", "delta_e_kcal_per_mol": 1.09}
{"conformer": "3", "shape": "C1-N2-C4-C5 162°; N2-C4-C5-O6 176°; C4-C5-O6-H26 60°; C4-C5-C7-O8 64°; C5-C7-O8-H28 -42°; hydrogen bond O8-H···N2 1.89 Å", "delta_e_kcal_per_mol": 1.47}
{"conformer": "4", "shape": "C1-N2-C4-C5 156°; N2-C4-C5-O6 179°; C4-C5-O6-H26 -161°; C4-C5-C7-O8 73°; C5-C7-O8-H28 -49°; hydrogen bond O8-H···N2 1.93 Å", "delta_e_kcal_per_mol": 2.16}
{"conformer": "5", "shape": "C1-N2-C4-C5 -161°; N2-C4-C5-O6 50°; C4-C5-O6-H26 -30°; C4-C5-C7-O8 70°; C5-C7-O8-H28 63°; hydrogen bond O6-H···N2 2.12 Å", "delta_e_kcal_per_mol": 2.57}